## Tautomers, computed (isolated molecules, 298.15 K, ±0.02 eV)

tautomer A: tautomer B, ΔH (A to B) (eV), ΔG (A to B) (eV), B at equilibrium (%)
C=NC(=O)Cc1ccc(C#N)cc1: C=NC(O)=Cc1ccc(C#N)cc1, 0.399, 0.436, <1